Electron affinities of radicals, computed (gas phase, 298.15 K, from a machine-learned potential, ±1.9 kJ/mol)

radical: anion, electron affinity (kJ/mol)
C1OC2C[N]CC2S1: C1OC2C[N-]CC2S1, 115.5